Calculated reaction enthalpies from bond strengths (gas phase, 298.15 K, bond dissociation enthalpies in kJ/mol, machine-learned potential, ±2 kJ/mol)

Cc1ccc(C=CC(=O)CS(C)(=O)=O)cc1 + Cl → CS(=O)(=O)CC(=O)C=Cc1ccc(CCl)cc1 + [H][H]
Broken: C-H in Cc1ccc(C=CC(=O)CS(C)(=O)=O)cc1 367.2, Cl-H in Cl 431.1
Formed: C-Cl in CS(=O)(=O)CC(=O)C=Cc1ccc(CCl)cc1 289.2, H-H in [H][H] 435.4
ΔH = 798.3 - 724.6 = 73.7 kJ/mol

C=CCNC=CN + OO → C=CCNC=C(N)O + O
Broken: C-H in C=CCNC=CN 445.6, O-O in OO 209.5
Formed: C-O in C=CCNC=C(N)O 454.0, H-O in O 496.4
ΔH = 655.1 - 950.4 = -295.3 kJ/mol